Isomers of C12H14O (computed, gas phase, 298.15 K, ±0.01 eV)

isomer: relative enthalpy (eV)
- CC/C=C/C(=O)Cc1ccccc1: 0.000
- CC/C=C\C(=O)Cc1ccccc1: 0.087